Bond strengths (calculated, isolated molecules, 298.15 K, ±0.02 eV):

c1ccn(C2CO2)c1:

bond: radicals formed | bond dissociation enthalpy (eV)
C-N: C1=C[N]C=C1 + [CH]1CO1 | 3.760
C-H: [c]1ccn(C2CO2)c1 + [H] | 5.174
C-H: [c]1cccn1C1CO1 + [H] | 5.206
C-H: c1ccn([C]2CO2)c1 + [H] | 4.408
C-H: [CH]1OC1n1cccc1 + [H] | 4.447

COC(=O)c1cccc(NCC(C)C)c1:

C-O: [CH3] + CC(C)CNc1cccc(C([O])=O)c1 | 3.774
C-O: C[O] + CC(C)CNc1cccc([C]=O)c1 | 4.359
C-C: CO[C]=O + CC(C)CNc1c[c]ccc1 | 4.683
C-N: COC(=O)c1c[c]ccc1 + CC(C)C[NH] | 4.383
C-N: COC(=O)c1cccc([NH])c1 + [CH2]C(C)C | 3.244
C-C: [CH2]Nc1cccc(C(=O)OC)c1 + C[CH]C | 3.456
C-C: C[CH]CNc1cccc(C(=O)OC)c1 + [CH3] | 3.857
C-H: [CH2]OC(=O)c1cccc(NCC(C)C)c1 + [H] | 4.291
C-H: COC(=O)c1[c]ccc(NCC(C)C)c1 + [H] | 4.973
C-H: COC(=O)c1c[c]cc(NCC(C)C)c1 + [H] | 4.880
C-H: COC(=O)c1cc[c]c(NCC(C)C)c1 + [H] | 4.884
N-H: COC(=O)c1cccc([N]CC(C)C)c1 + [H] | 3.851
C-H: COC(=O)c1cccc(N[CH]C(C)C)c1 + [H] | 3.969
C-H: COC(=O)c1cccc(NC[C](C)C)c1 + [H] | 4.238
C-H: [CH2]C(C)CNc1cccc(C(=O)OC)c1 + [H] | 4.412
C-H: COC(=O)c1[c]c(NCC(C)C)ccc1 + [H] | 4.920